Calculated positions (Å) and forces (meV/Å, ±9), distorted molecules. Atoms in the order of the SMILES, hydrogens last

**CN(C)/C=C/c1cccc(C=O)c1**

Energy above the relaxed shape: 452 meV

{"atoms": ["C", "N", "C", "C", "C", "C", "C", "C", "C", "C", "C", "O", "C", "H", "H", "H", "H", "H", "H", "H", "H", "H", "H", "H", "H", "H"],
 "positions": [[-2.095, -2.339, 2.137], [-0.742, -1.841, 1.986], [-0.067, -1.54, 3.225], [-0.516, -1.005, 0.919], [0.37, 0.011, 0.863], [0.601, 0.749, -0.453], [1.182, 2.071, -0.24], [1.421, 2.861, -1.356], [1.107, 2.382, -2.623], [0.564, 1.105, -2.752], [0.252, 0.591, -4.101], [-0.216, -0.501, -4.33], [0.337, 0.311, -1.631], [-2.499, -2.589, 1.158], [-2.087, -3.239, 2.748], [-2.757, -1.603, 2.607], [-0.396, -0.586, 3.657], [1.007, -1.49, 3.058], [-0.27, -2.334, 3.94], [-1.119, -1.242, 0.05], [0.918, 0.305, 1.748], [1.42, 2.452, 0.744], [1.847, 3.846, -1.236], [1.287, 2.984, -3.505], [0.476, 1.29, -4.928], [-0.047, -0.687, -1.787]],
 "forces": [[25.0, 5.0, 0.0], [-87.0, -90.0, 40.0], [-8.0, 18.0, -14.0], [98.0, 79.0, 111.0], [-262.0, -65.0, -1554.0], [1832.0, 2819.0, 7964.0], [-482.0, -784.0, -1498.0], [96.0, 76.0, 779.0], [-241.0, -489.0, -399.0], [197.0, 566.0, -703.0], [33.0, 98.0, 0.0], [-9.0, -27.0, 29.0], [-1143.0, -2064.0, -4446.0], [4.0, -3.0, 3.0], [0.0, -3.0, 9.0], [-19.0, 8.0, 5.0], [-8.0, 11.0, 7.0], [10.0, -1.0, -7.0], [0.0, -9.0, 5.0], [23.0, -13.0, -4.0], [88.0, 150.0, -219.0], [-108.0, -258.0, 9.0], [17.0, 34.0, -31.0], [-14.0, -27.0, 15.0], [3.0, 4.0, 7.0], [-46.0, -37.0, -107.0]]}

**C#CC/C=C\SCC=C**

Energy above the relaxed shape: 227 meV

{"atoms": ["C", "C", "C", "C", "C", "S", "C", "C", "C", "H", "H", "H", "H", "H", "H", "H", "H", "H", "H"],
 "positions": [[4.31, 1.443, -1.394], [3.152, 1.342, -1.477], [1.703, 1.231, -1.534], [1.034, 1.202, -0.189], [-0.065, 0.478, 0.084], [-0.901, -0.491, -1.069], [-1.681, -1.69, 0.045], [-2.683, -1.123, 0.974], [-2.487, -1.093, 2.307], [5.374, 1.541, -1.3], [1.405, 0.351, -2.123], [1.27, 2.104, -2.108], [1.489, 1.8, 0.562], [-0.487, 0.517, 1.088], [-2.143, -2.41, -0.642], [-0.83, -2.23, 0.509], [-3.53, -0.618, 0.55], [-3.246, -0.681, 2.929], [-1.63, -1.569, 2.798]],
 "forces": [[4909.0, 436.0, 400.0], [-4385.0, -315.0, -214.0], [-1012.0, 664.0, -892.0], [-269.0, -759.0, -564.0], [669.0, 620.0, 666.0], [-436.0, -5.0, -495.0], [689.0, -953.0, -536.0], [1005.0, 152.0, 1233.0], [123.0, -572.0, -754.0], [-436.0, -56.0, -84.0], [140.0, 99.0, 199.0], [594.0, -724.0, 450.0], [134.0, 373.0, 630.0], [-22.0, -34.0, -226.0], [9.0, 171.0, 57.0], [-773.0, 330.0, 222.0], [-311.0, 8.0, -201.0], [-307.0, 317.0, 468.0], [-319.0, 248.0, -363.0]]}

**O=C[C@H](F)Cc1ccc([N+](=O)[O-])cc1**

Energy above the relaxed shape: 1032 meV

{"atoms": ["O", "C", "C", "F", "C", "C", "C", "C", "C", "N", "O", "O", "C", "C", "H", "H", "H", "H", "H", "H", "H", "H"],
 "positions": [[-0.255, -0.213, 3.346], [-0.892, 0.603, 2.73], [-0.242, 1.795, 2.056], [-1.208, 2.429, 1.291], [0.797, 1.494, 1.059], [0.586, 0.436, 0.101], [0.781, -0.934, 0.282], [0.431, -1.841, -0.71], [-0.119, -1.353, -1.884], [-0.493, -2.302, -2.94], [-0.993, -1.848, -3.958], [-0.28, -3.488, -2.736], [-0.329, 0.001, -2.098], [0.029, 0.891, -1.096], [-1.988, 0.543, 2.624], [0.073, 2.496, 2.833], [1.362, 2.32, 0.766], [1.694, 0.972, 1.854], [1.206, -1.295, 1.208], [0.578, -2.901, -0.589], [-0.76, 0.335, -3.028], [-0.128, 1.95, -1.242]],
 "forces": [[-63.0, 35.0, -1.0], [185.0, -180.0, -18.0], [-954.0, 533.0, -479.0], [-1253.0, 534.0, 224.0], [5052.0, -3476.0, 5476.0], [-1260.0, -71.0, -1859.0], [107.0, 133.0, 283.0], [14.0, 132.0, -18.0], [-17.0, 49.0, -7.0], [-20.0, 32.0, -33.0], [8.0, -5.0, 16.0], [7.0, -35.0, 16.0], [21.0, 21.0, -122.0], [-116.0, -536.0, -571.0], [16.0, 37.0, -4.0], [189.0, -52.0, -121.0], [228.0, 1540.0, -982.0], [-2126.0, 1338.0, -1864.0], [1.0, 15.0, 38.0], [16.0, -16.0, 23.0], [-11.0, -16.0, -18.0], [-24.0, -11.0, 23.0]]}

**CO/C=C\OCF**

Energy above the relaxed shape: 209 meV

{"atoms": ["C", "O", "C", "C", "O", "C", "F", "H", "H", "H", "H", "H", "H", "H"],
 "positions": [[0.919, 2.148, 1.571], [0.488, 0.873, 1.1], [0.199, 0.796, -0.225], [-0.312, -0.246, -0.779], [-0.588, -1.412, -0.031], [-0.75, -2.532, -0.816], [-1.95, -2.459, -1.495], [1.175, 2.06, 2.578], [0.052, 2.868, 1.467], [1.785, 2.479, 0.977], [0.352, 1.733, -0.802], [-0.599, -0.269, -1.81], [-0.839, -3.369, -0.157], [0.008, -2.658, -1.579]],
 "forces": [[-1386.0, 617.0, -2390.0], [213.0, -333.0, 339.0], [1133.0, 3590.0, 1214.0], [-1221.0, -3293.0, -443.0], [423.0, 805.0, -695.0], [-530.0, 433.0, 42.0], [-240.0, 72.0, -253.0], [383.0, -310.0, 1477.0], [1082.0, -501.0, 103.0], [-291.0, 118.0, 256.0], [-102.0, -846.0, 289.0], [-21.0, 16.0, -304.0], [222.0, -454.0, 388.0], [336.0, 86.0, -23.0]]}

**NCCNC(=O)[C@H](N)S**

Energy above the relaxed shape: 501 meV

{"atoms": ["N", "C", "C", "N", "C", "O", "C", "N", "S", "H", "H", "H", "H", "H", "H", "H", "H", "H", "H", "H"],
 "positions": [[2.73, 0.211, 0.591], [2.184, -1.076, 0.002], [1.097, -0.728, -0.974], [0.067, -0.052, -0.267], [-1.228, -0.038, -0.683], [-1.632, -0.695, -1.625], [-2.107, 0.878, 0.14], [-1.544, 1.323, 1.361], [-3.783, 0.121, 0.294], [3.366, 0.046, 1.31], [3.226, 0.677, -0.095], [1.844, -1.695, 0.801], [2.995, -1.664, -0.484], [1.445, -0.209, -1.807], [0.672, -1.664, -1.358], [0.3, 0.612, 0.487], [-2.286, 1.795, -0.566], [-2.049, 2.132, 1.695], [-1.641, 0.618, 2.003], [-3.712, -0.637, -0.836]],
 "forces": [[-2652.0, -1635.0, -217.0], [2175.0, 1128.0, -137.0], [-675.0, -2251.0, 1290.0], [-1145.0, 1402.0, 799.0], [1357.0, -434.0, 342.0], [-253.0, 31.0, -204.0], [-1423.0, 1683.0, -2591.0], [205.0, 1911.0, -1375.0], [-10.0, -346.0, -93.0], [1035.0, -548.0, 1434.0], [1041.0, 1152.0, -1689.0], [-592.0, -221.0, 567.0], [-494.0, 367.0, -18.0], [741.0, 1191.0, -1358.0], [25.0, 197.0, -16.0], [42.0, -616.0, -730.0], [529.0, -1445.0, 1327.0], [109.0, -19.0, 68.0], [-124.0, -1924.0, 2130.0], [112.0, 379.0, 473.0]]}

**FC1=CCC[C@H]1Br**

Energy above the relaxed shape: 169 meV

{"atoms": ["F", "C", "C", "C", "C", "C", "Br", "H", "H", "H", "H", "H", "H"],
 "positions": [[-1.223, 2.163, 0.796], [-0.53, 1.064, 0.471], [0.377, 0.458, 1.222], [0.84, -0.753, 0.554], [0.428, -0.57, -0.897], [-0.74, 0.433, -0.838], [-2.547, -0.488, -0.738], [0.645, 0.754, 2.255], [1.951, -0.909, 0.638], [0.41, -1.681, 0.971], [0.16, -1.462, -1.396], [1.21, -0.113, -1.495], [-0.874, 1.098, -1.639]],
 "forces": [[142.0, -283.0, -75.0], [-65.0, 841.0, 49.0], [-205.0, 817.0, 1804.0], [1969.0, -1731.0, -114.0], [-575.0, 1047.0, -250.0], [-397.0, -1276.0, 1039.0], [511.0, 138.0, -133.0], [-230.0, -199.0, -887.0], [-949.0, 249.0, -80.0], [-63.0, 459.0, -17.0], [-352.0, -974.0, -396.0], [243.0, 204.0, 120.0], [-31.0, 706.0, -1058.0]]}

**CC#C[C@H](N)C(=O)NCc1cccs1**

Energy above the relaxed shape: 399 meV

{"atoms": ["C", "C", "C", "C", "N", "C", "O", "N", "C", "C", "C", "C", "C", "S", "H", "H", "H", "H", "H", "H", "H", "H", "H", "H", "H", "H"],
 "positions": [[-0.375, 3.772, -0.843], [-1.115, 2.474, -0.63], [-1.742, 1.471, -0.491], [-2.43, 0.188, -0.25], [-2.954, 0.167, 1.125], [-1.417, -0.947, -0.497], [-1.079, -1.308, -1.603], [-0.876, -1.463, 0.662], [0.191, -2.431, 0.614], [1.516, -1.776, 0.45], [2.137, -1.303, -0.67], [3.353, -0.645, -0.435], [3.711, -0.622, 0.928], [2.458, -1.359, 1.844], [-0.56, 4.46, -0.033], [-0.645, 4.192, -1.774], [0.704, 3.568, -0.895], [-3.114, 0.079, -1.05], [-3.344, 1.107, 1.331], [-3.739, -0.507, 1.135], [-1.199, -1.011, 1.509], [0.021, -3.061, -0.258], [0.192, -3.05, 1.58], [1.661, -1.381, -1.673], [4.015, -0.245, -1.197], [4.555, -0.182, 1.342]],
 "forces": [[286.0, -2033.0, 726.0], [1309.0, 2596.0, -361.0], [-611.0, -1598.0, 400.0], [1453.0, 523.0, 342.0], [-1203.0, 221.0, -365.0], [953.0, -316.0, 1552.0], [-243.0, 2.0, -377.0], [-1167.0, 614.0, -711.0], [90.0, -586.0, 1081.0], [919.0, 497.0, 656.0], [-1071.0, -190.0, -1560.0], [1308.0, 181.0, 1552.0], [-2327.0, -680.0, -2310.0], [254.0, -136.0, 16.0], [-118.0, 168.0, 141.0], [-463.0, 552.0, -881.0], [-332.0, 33.0, 160.0], [-1268.0, -222.0, -598.0], [326.0, -1049.0, -152.0], [571.0, 640.0, 243.0], [231.0, -218.0, -50.0], [-100.0, -179.0, 174.0], [-164.0, 756.0, -1466.0], [491.0, -41.0, 929.0], [-281.0, -55.0, 81.0], [1158.0, 521.0, 778.0]]}

**ClC[C@H]1C=COC1**

Energy above the relaxed shape: 3931 meV

{"atoms": ["Cl", "C", "C", "C", "C", "O", "C", "H", "H", "H", "H", "H", "H", "H"],
 "positions": [[2.897, -0.027, 0.369], [1.248, 0.261, 1.049], [0.067, -0.541, 0.098], [-1.172, -0.387, 0.715], [-1.78, 0.401, -0.003], [-1.103, 0.969, -1.358], [0.151, 0.072, -1.31], [1.126, 1.375, 0.937], [1.195, -0.117, 1.96], [0.674, -1.637, -0.128], [-1.572, -0.771, 1.467], [-2.751, 0.996, -0.106], [-0.175, -0.774, -2.107], [0.948, 0.634, -1.694]],
 "forces": [[-454.0, -154.0, 295.0], [-1036.0, 1443.0, -6012.0], [10170.0, -2133.0, -1052.0], [3357.0, -586.0, -2817.0], [-5649.0, 8708.0, -8468.0], [546.0, -2674.0, 4173.0], [-5698.0, -1879.0, -1584.0], [-260.0, -1274.0, 503.0], [-15.0, -1302.0, 4146.0], [-2164.0, 2473.0, 1358.0], [-2662.0, -3431.0, 6528.0], [1306.0, -1441.0, 1044.0], [1188.0, 1729.0, 1684.0], [1370.0, 522.0, 203.0]]}